## Calculated tautomers (isolated molecules, 298.15 K, ±1.7 kJ/mol)

tautomer A: tautomer B, ΔH (A to B) (kJ/mol), ΔG (A to B) (kJ/mol), B at equilibrium (%)
C=CC(=O)CS(C)=O: C=CC(O)=CS(C)=O, 8, 10, 2
C=CC(=O)C[N+](=O)[O-]: C=CC(=O)C=[N+]([O-])O, 6, 11, 1
C=CC(=O)C[N+](=O)[O-]: C=CC(O)=C[N+](=O)[O-], -13, -8, 96
C=CC(=O)C[N+](=O)[O-]: C=CC(O)=C=[N+]([O-])O, 189, 192, <1
C=CC=CC(=O)CC: C=CC=CC(O)=CC, 36, 35, <1
C=CC=CC(=O)CC=C: C=CC=CC(=O)C=CC, -11, -9, 98
C=CC=CC(=O)CC=C: C=CC=CC(O)=CC=C, 12, 14, <1
C=CCC(=O)C=CCC: C=CC=C(O)CC=CC, 24, 26, <1
C=CCC(=O)C=CCC: CC=CC(=O)C=CCC, -18, -18, >99
C=CCC(=O)C=CCC: C=CC=C(O)C=CCC, 15, 16, <1
C=CCC(=O)C=CCC: CC=CCC(=O)C=CC, -12, -12, >99
C=CCC(=O)C=CCN: C=CC=C(O)C=CCN, 15, 17, <1
C=CCC(=O)C=CCN: CC=CC(=O)C=CCN, -17, -17, >99